**Bond dissociation enthalpies (computed, isolated molecules, 298.15 K, from a machine-learned potential, ±0.02 eV)**

CC(C)(C)C1CCCC(O)C1

| bond | radicals formed | bond dissociation enthalpy (eV) |
| --- | --- | --- |
| C-C | C[C](C)C + OC1C[CH]CCC1 | 3.605 |
| C-C | [CH3] + C[C](C)C1CCCC(O)C1 | 3.714 |
| C-H | CC(C)(C)C1CCC[C](O)C1 + [H] | 4.080 |
| C-O | CC(C)(C)C1C[CH]CCC1 + [OH] | 4.166 |
| C-H | CC(C)(C)[C]1CCCC(O)C1 + [H] | 4.220 |
| C-H | CC(C)(C)C1[CH]CCC(O)C1 + [H] | 4.277 |
| C-H | CC(C)(C)C1C[CH]CC(O)C1 + [H] | 4.284 |
| C-H | CC(C)(C)C1[CH]C(O)CCC1 + [H] | 4.308 |
| C-H | CC(C)(C)C1CC[CH]C(O)C1 + [H] | 4.326 |
| C-H | [CH2]C(C)(C)C1CCCC(O)C1 + [H] | 4.406 |
| O-H | CC(C)(C)C1CCCC([O])C1 + [H] | 4.579 |

CC(C)(C)C1CCCC(S)C1

| bond | radicals formed | bond dissociation enthalpy (eV) |
| --- | --- | --- |
| C-S | CC(C)(C)C1C[CH]CCC1 + [SH] | 3.261 |
| C-C | C[C](C)C + SC1C[CH]CCC1 | 3.608 |
| C-C | [CH3] + C[C](C)C1CCCC(S)C1 | 3.708 |
| S-H | CC(C)(C)C1CCCC([S])C1 + [H] | 3.802 |
| C-H | CC(C)(C)C1CCC[C](S)C1 + [H] | 4.044 |
| C-H | CC(C)(C)[C]1CCCC(S)C1 + [H] | 4.221 |
| C-H | CC(C)(C)C1[CH]C(S)CCC1 + [H] | 4.261 |
| C-H | CC(C)(C)C1[CH]CCC(S)C1 + [H] | 4.273 |
| C-H | CC(C)(C)C1C[CH]CC(S)C1 + [H] | 4.285 |
| C-H | CC(C)(C)C1CC[CH]C(S)C1 + [H] | 4.344 |
| C-H | [CH2]C(C)(C)C1CCCC(S)C1 + [H] | 4.404 |

CC(C)(C)C1CCCC([N+](=O)[O-])C1

| bond | radicals formed | bond dissociation enthalpy (eV) |
| --- | --- | --- |
| C-N | CC(C)(C)C1C[CH]CCC1 + O=[N+][O-] | 2.756 |
| C-C | C[C](C)C + O=[N+]([O-])C1C[CH]CCC1 | 3.624 |
| C-C | [CH3] + C[C](C)C1CCCC([N+](=O)[O-])C1 | 3.717 |
| C-H | CC(C)(C)C1CCC[C]([N+](=O)[O-])C1 + [H] | 4.078 |
| C-H | CC(C)(C)[C]1CCCC([N+](=O)[O-])C1 + [H] | 4.229 |
| C-H | CC(C)(C)C1[CH]CCC([N+](=O)[O-])C1 + [H] | 4.289 |
| C-H | CC(C)(C)C1C[CH]CC([N+](=O)[O-])C1 + [H] | 4.294 |
| C-H | CC(C)(C)C1CC[CH]C([N+](=O)[O-])C1 + [H] | 4.320 |
| C-H | CC(C)(C)C1[CH]C([N+](=O)[O-])CCC1 + [H] | 4.327 |
| C-H | [CH2]C(C)(C)C1CCCC([N+](=O)[O-])C1 + [H] | 4.415 |

CC(C)C1CCCC(C#N)C1

| bond | radicals formed | bond dissociation enthalpy (eV) |
| --- | --- | --- |
| C-C | C[CH]C + N#CC1C[CH]CCC1 | 3.718 |
| C-C | [CH3] + C[CH]C1CCCC(C#N)C1 | 3.777 |
| C-H | CC(C)C1CCC[C](C#N)C1 + [H] | 3.914 |
| C-H | C[C](C)C1CCCC(C#N)C1 + [H] | 4.183 |
| C-H | CC(C)[C]1CCCC(C#N)C1 + [H] | 4.206 |
| C-H | CC(C)C1[CH]CCC(C#N)C1 + [H] | 4.295 |
| C-H | CC(C)C1C[CH]CC(C#N)C1 + [H] | 4.306 |
| C-H | CC(C)C1[CH]C(C#N)CCC1 + [H] | 4.335 |
| C-H | CC(C)C1CC[CH]C(C#N)C1 + [H] | 4.355 |
| C-H | [CH2]C(C)C1CCCC(C#N)C1 + [H] | 4.392 |
| C-C | CC(C)C1C[CH]CCC1 + [C]#N | 5.230 |